Heats of reaction (calculated, gas phase, 298.15 K, machine-learned potential, ±0.03 eV)

reaction: type, reaction enthalpy (eV)
CC(=O)NCOC(=O)C(N)C(N)=O + C → CC(=O)NCOC(C)=O + NCC(N)=O: exchange of groups with methane, 0.141
CC(=O)NCOC(=O)C(N)C1CC1 + C → CC(=O)NCOC(C)=O + NCC1CC1: exchange of groups with methane, 0.189
CC(=O)NCOC(=O)C(N)CO + O → CC(=O)NCO + NC(CO)C(=O)O: hydrolysis of the C(=O)-O bond, 0.104